# Calculated conformers (gas phase, atoms numbered as in the SMILES, hydrogens last, machine-learned potential, ±0.4 kJ/mol)

## C#C[C@@H]1C[C@H](S)CC[C@@H]1C(N)=O

conformer  shape                                                                                                                  relative energy (kJ/mol)
1          C4-C5-S6-H18 60°; C8-C9-C10-N11 -168°; C9-C10-N11-H24 4°; C2 on C3 equatorial; S6 on C5 equatorial; C10 on C9 axial    0.00
2          C4-C5-S6-H18 -178°; C8-C9-C10-N11 -164°; C9-C10-N11-H24 0°; C2 on C3 equatorial; S6 on C5 equatorial; C10 on C9 axial  0.78
3          C4-C5-S6-H18 -49°; C8-C9-C10-N11 -7°; C9-C10-N11-H24 -16°; C2 on C3 axial; S6 on C5 axial; C10 on C9 equatorial        9.00

## C#C[C@@H]1C[C@H](S)CC[C@H]1C(N)=O

conformer  shape                                                                                                                         relative energy (kJ/mol)
1          C4-C5-S6-H18 -64°; C8-C9-C10-N11 -127°; C9-C10-N11-H24 -170°; C2 on C3 equatorial; S6 on C5 equatorial; C10 on C9 equatorial  0.00
2          C4-C5-S6-H18 58°; C8-C9-C10-N11 -127°; C9-C10-N11-H24 -19°; C2 on C3 equatorial; S6 on C5 equatorial; C10 on C9 equatorial    0.61
3          C4-C5-S6-H18 -179°; C8-C9-C10-N11 -128°; C9-C10-N11-H24 -19°; C2 on C3 equatorial; S6 on C5 equatorial; C10 on C9 equatorial  1.09
4          C4-C5-S6-H18 -66°; C8-C9-C10-N11 121°; C9-C10-N11-H24 27°; C2 on C3 equatorial; S6 on C5 equatorial; C10 on C9 equatorial     5.41

## C#C[C@@H]1C[C@@H](S)CC[C@H]1Cc1ccccc1

conformer  shape                                                                                                                   relative energy (kJ/mol)
1          C4-C5-S6-H22 -63°; C8-C9-C10-C11 -64°; C9-C10-C11-C12 104°; C2 on C3 equatorial; S6 on C5 axial; C10 on C9 equatorial   0.00
2          C4-C5-S6-H22 -177°; C8-C9-C10-C11 -63°; C9-C10-C11-C12 -73°; C2 on C3 equatorial; S6 on C5 axial; C10 on C9 equatorial  0.88
3          C4-C5-S6-H22 -179°; C8-C9-C10-C11 -165°; C9-C10-C11-C12 59°; C2 on C3 equatorial; S6 on C5 axial; C10 on C9 equatorial  11.87
4          C4-C5-S6-H22 65°; C8-C9-C10-C11 -162°; C9-C10-C11-C12 60°; C2 on C3 equatorial; S6 on C5 axial; C10 on C9 equatorial    12.93
5          C4-C5-S6-H22 -66°; C8-C9-C10-C11 -67°; C9-C10-C11-C12 -73°                                                              20.66

## C#C[C@@H]1C[C@H](S)CC[C@H]1Cc1ccccc1

conformer  shape                                                                                                                        relative energy (kJ/mol)
1          C4-C5-S6-H22 -63°; C8-C9-C10-C11 63°; C9-C10-C11-C12 89°; C2 on C3 equatorial; S6 on C5 equatorial; C10 on C9 equatorial     0.00
2          C4-C5-S6-H22 -63°; C8-C9-C10-C11 -64°; C9-C10-C11-C12 106°; C2 on C3 equatorial; S6 on C5 equatorial; C10 on C9 equatorial   0.72
3          C4-C5-S6-H22 59°; C8-C9-C10-C11 63°; C9-C10-C11-C12 89°; C2 on C3 equatorial; S6 on C5 equatorial; C10 on C9 equatorial      0.77
4          C4-C5-S6-H22 58°; C8-C9-C10-C11 -62°; C9-C10-C11-C12 -73°; C2 on C3 equatorial; S6 on C5 equatorial; C10 on C9 equatorial    1.53
5          C4-C5-S6-H22 -178°; C8-C9-C10-C11 -63°; C9-C10-C11-C12 -73°; C2 on C3 equatorial; S6 on C5 equatorial; C10 on C9 equatorial  2.02